## Tautomers, computed (isolated molecules, 298.15 K, ±2 kJ/mol)

| tautomer A | tautomer B | ΔH (A to B) (kJ/mol) | ΔG (A to B) (kJ/mol) | B at equilibrium (%) |
| --- | --- | --- | --- | --- |
| COC=C(O)c1cccc(Cc2ccccc2)c1 | COCC(=O)c1cccc(Cc2ccccc2)c1 | -26.5 | -25.4 | >99 |
| Nc1ccc(CC(O)=CO)cc1 | Nc1ccc(CC(=O)CO)cc1 | -37.5 | -38.1 | >99 |
| Nc1ccc(CC(O)C=O)cc1 | Nc1ccc(CC(=O)CO)cc1 | -15.6 | -16.6 | >99 |
| Nc1ccc(C=C(O)CO)cc1 | Nc1ccc(CC(=O)CO)cc1 | -37.0 | -38.3 | >99 |
| Cc1ccc(C2NC(O)=C2CN)cc1 | Cc1ccc(C2NC(=O)C2CN)cc1 | -125.5 | -126.2 | >99 |
| Cc1ccc(C2N=C(O)C2CN)cc1 | Cc1ccc(C2NC(=O)C2CN)cc1 | -72.2 | -73.1 | >99 |